Bonds broken and formed (computed, isolated molecules, 298.15 K, bond dissociation enthalpies in kcal/mol, ±0.6 kcal/mol)

Sc1cc(Cc2ccccc2)n[nH]1 + Cl → Sc1cc(Cc2ccc(Cl)cc2)n[nH]1 + [H][H]
Broken: C-H in Sc1cc(Cc2ccccc2)n[nH]1 112.9, Cl-H in Cl 103.0
Formed: C-Cl in Sc1cc(Cc2ccc(Cl)cc2)n[nH]1 97.2, H-H in [H][H] 104.1
ΔH = 215.9 - 201.3 = 14.6 kcal/mol